**Enthalpies of isomers of C9H11F2NO2 (calculated, gas phase, 298.15 K, from a machine-learned potential, ±3 kJ/mol)**

isomer	ΔH relative to the lowest isomer listed (kJ/mol)
CCOc1cnc(C(F)F)cc1CO	43
CN(Cc1ccco1)C(=O)CC(F)F	34
CO[C@](O)(Cc1ccncc1)C(F)F	28
N[C@](O)(COc1ccccc1)C(F)F	9
O[C@H](Cc1ccncc1)[C@H](O)C(F)F	4
O[C@H](CC(F)F)[C@H](O)c1ccncc1	0